**Calculated enthalpies of isomers of C10H10O5 (gas phase, 298.15 K, from a machine-learned potential, ±0.2 kcal/mol)**

isomer: enthalpy above the lowest of these (kcal/mol)
- CC(=O)O/C=C/C(=O)OCc1ccco1: 0.0
- CC(=O)O/C=C\C(=O)OCc1ccco1: 2.3